Isomers (computed, isolated molecules, 298.15 K)

**C4H8BClO3 (±0.008 eV)**

isomer: relative enthalpy (eV)
OB(O)C[C@@H](Cl)[C@H]1CO1: 0.095
OB(O)C[C@@H](Cl)[C@@H]1CO1: 0.000

**C9H12O2 (±0.009 eV)**

CC(=O)C[C@H]1C=C[C@@H](O)C=C1: 0.007
CC(=O)C[C@H]1C=C[C@H](O)C=C1: 0.000

**C13H13F3N2O3 (±0.013 eV)**

N#C[C@H]1CC[C@H](NC(=O)c2ccc(OC(F)(F)F)o2)CC1: 0.021
N#C[C@H]1CC[C@@H](NC(=O)c2ccc(OC(F)(F)F)o2)CC1: 0.000

**C7H9NO (±0.008 eV)**

C#CC/C(CC=C)=N\O: 0.011
C#CC/C(CC=C)=N/O: 0.000

**C6H13NO2 (±0.018 eV)**

CO[C@@H]1CCN(OC)C1: 2.913
CON1CC[C@@H](CO)C1: 2.477
CO[C@@H]1CCN(CO)C1: 1.360
OC[C@@H]1CCN(CO)C1: 0.911
CCOC(=O)[C@@H](N)CC: 0.000
CCCOC(=O)[C@@H](C)N: 0.000

**C6H8N4O3S (±0.03 eV)**

CC(=O)n1nnc2c1[C@@H](S(N)(=O)=O)C2: 2.808
O=CS/C(=N\OCCO)c1ncn[nH]1: 2.554
CC(=O)Nc1nnncc1S(C)(=O)=O: 1.974
COC(=O)N(CC=O)c1nsnc1N: 0.000